## Bond dissociation enthalpies, computed (isolated molecules, 298.15 K, from a machine-learned potential, ±2 kJ/mol)

### CC1CC(=O)N(Cc2ccccc2)C1

bond,radicals formed,bond dissociation enthalpy (kJ/mol)
C-N,CC1C[N]C(=O)C1 + [CH2]c1ccccc1,349.4
C-H,CC1CC(=O)N([CH]c2ccccc2)C1 + [H],362.7
C-C,[CH3] + O=C1C[CH]CN1Cc1ccccc1,368.8
C-H,CC1[CH]N(Cc2ccccc2)C(=O)C1 + [H],390.4
C-H,CC1[CH]C(=O)N(Cc2ccccc2)C1 + [H],399.1
C-C,[CH2]N1CC(C)CC1=O + [c]1ccccc1,402.2
C-H,C[C]1CC(=O)N(Cc2ccccc2)C1 + [H],402.6
C-H,[CH2]C1CC(=O)N(Cc2ccccc2)C1 + [H],425.5
C-H,CC1CC(=O)N(Cc2[c]cccc2)C1 + [H],470.6
C-H,CC1CC(=O)N(Cc2c[c]ccc2)C1 + [H],470.6
C-H,CC1CC(=O)N(Cc2cc[c]cc2)C1 + [H],471.7

### CC1CC(=O)N(O)C1

bond,radicals formed,bond dissociation enthalpy (kJ/mol)
N-O,CC1C[N]C(=O)C1 + [OH],292.0
O-H,CC1CC(=O)N([O])C1 + [H],334.1
C-C,[CH3] + O=C1C[CH]CN1O,372.4
C-H,CC1[CH]N(O)C(=O)C1 + [H],391.3
C-H,CC1[CH]C(=O)N(O)C1 + [H],396.4
C-H,C[C]1CC(=O)N(O)C1 + [H],405.9
C-H,[CH2]C1CC(=O)N(O)C1 + [H],426.6

### CC1CC(=O)N([N+](=O)[O-])C1

bond,radicals formed,bond dissociation enthalpy (kJ/mol)
N-N,CC1C[N]C(=O)C1 + O=[N+][O-],196.2
C-C,[CH3] + O=C1C[CH]CN1[N+](=O)[O-],373.2
C-H,CC1[CH]C(=O)N([N+](=O)[O-])C1 + [H],398.6
C-H,CC1[CH]N([N+](=O)[O-])C(=O)C1 + [H],401.0
C-H,C[C]1CC(=O)N([N+](=O)[O-])C1 + [H],405.7
C-H,[CH2]C1CC(=O)N([N+](=O)[O-])C1 + [H],427.7

### CC1CNC(=O)C1

bond,radicals formed,bond dissociation enthalpy (kJ/mol)
C-C,[CH3] + O=C1C[CH]CN1,368.4
C-H,CC1[CH]NC(=O)C1 + [H],389.7
C-H,CC1[CH]C(=O)NC1 + [H],401.4
C-H,C[C]1CNC(=O)C1 + [H],402.4
C-H,[CH2]C1CNC(=O)C1 + [H],425.7
N-H,CC1C[N]C(=O)C1 + [H],452.0

### CCC1CC(=O)N(C#N)C1

bond,radicals formed,bond dissociation enthalpy (kJ/mol)
C-C,[CH2]C + N#CN1C[CH]CC1=O,367.7
C-C,[CH3] + [CH2]C1CC(=O)N(C#N)C1,377.5
C-H,CCC1[CH]C(=O)N(C#N)C1 + [H],398.4
C-H,CCC1[CH]N(C#N)C(=O)C1 + [H],401.1
C-H,CC[C]1CC(=O)N(C#N)C1 + [H],405.5
C-H,C[CH]C1CC(=O)N(C#N)C1 + [H],415.2
C-H,[CH2]CC1CC(=O)N(C#N)C1 + [H],424.8
C-N,CCC1C[N]C(=O)C1 + [C]#N,488.6

### CCC1CC(=O)N(C(C)(C)C)C1

bond,radicals formed,bond dissociation enthalpy (kJ/mol)
C-C,CCC1CC(=O)N([C](C)C)C1 + [CH3],348.4
C-C,[CH2]C + CC(C)(C)N1C[CH]CC1=O,365.9
C-C,[CH3] + [CH2]C1CC(=O)N(C(C)(C)C)C1,377.7
C-N,CCC1C[N]C(=O)C1 + C[C](C)C,381.4
C-H,CCC1[CH]N(C(C)(C)C)C(=O)C1 + [H],385.1
C-H,CCC1[CH]C(=O)N(C(C)(C)C)C1 + [H],398.1
C-H,CC[C]1CC(=O)N(C(C)(C)C)C1 + [H],404.8
C-H,C[CH]C1CC(=O)N(C(C)(C)C)C1 + [H],415.4
C-H,[CH2]CC1CC(=O)N(C(C)(C)C)C1 + [H],424.0
C-H,[CH2]C(C)(C)N1CC(CC)CC1=O + [H],429.8

### CCC1CC(=O)N(C(F)(F)F)C1

bond,radicals formed,bond dissociation enthalpy (kJ/mol)
C-C,[CH2]C + O=C1C[CH]CN1C(F)(F)F,367.8
C-C,[CH3] + [CH2]C1CC(=O)N(C(F)(F)F)C1,377.1
C-H,CCC1[CH]C(=O)N(C(F)(F)F)C1 + [H],398.7
C-H,CCC1[CH]N(C(F)(F)F)C(=O)C1 + [H],399.7
C-H,CC[C]1CC(=O)N(C(F)(F)F)C1 + [H],406.1
C-H,C[CH]C1CC(=O)N(C(F)(F)F)C1 + [H],416.6
C-H,[CH2]CC1CC(=O)N(C(F)(F)F)C1 + [H],424.8
C-N,CCC1C[N]C(=O)C1 + F[C](F)F,425.5
C-F,CCC1CC(=O)N([C](F)F)C1 + [F],523.9

### CCC1CC(=O)N(C)C1

bond,radicals formed,bond dissociation enthalpy (kJ/mol)
C-C,[CH2]C + CN1C[CH]CC1=O,364.4
C-C,[CH3] + [CH2]C1CC(=O)N(C)C1,375.8
C-H,CCC1[CH]N(C)C(=O)C1 + [H],386.6
C-H,[CH2]N1CC(CC)CC1=O + [H],389.1
C-N,CCC1C[N]C(=O)C1 + [CH3],392.6
C-H,CCC1[CH]C(=O)N(C)C1 + [H],399.4
C-H,CC[C]1CC(=O)N(C)C1 + [H],404.0
C-H,C[CH]C1CC(=O)N(C)C1 + [H],415.0
C-H,[CH2]CC1CC(=O)N(C)C1 + [H],424.1